## Enthalpies of isomers (computed, gas phase, 298.15 K)

### C9H10O4S (±0.03 eV)

{"isomer": "O=C(O)CCC(=O)SCc1ccco1", "enthalpy_above_the_lowest_of_these_ev": 0.000}
{"isomer": "O=C(O)CCSC(=O)Cc1ccco1", "enthalpy_above_the_lowest_of_these_ev": 0.058}
{"isomer": "CC(=O)Oc1ccc(S(C)(=O)=O)cc1", "enthalpy_above_the_lowest_of_these_ev": 0.198}
{"isomer": "COC(=O)c1cccc(S(C)(=O)=O)c1", "enthalpy_above_the_lowest_of_these_ev": 0.207}
{"isomer": "CS(=O)(=O)CC(=O)Oc1ccccc1", "enthalpy_above_the_lowest_of_these_ev": 0.326}
{"isomer": "COC(=O)c1ccccc1S(C)(=O)=O", "enthalpy_above_the_lowest_of_these_ev": 0.368}
{"isomer": "CSCC(=O)OC(=O)Cc1ccco1", "enthalpy_above_the_lowest_of_these_ev": 0.530}
{"isomer": "O=C(O)CCC(=S)OCc1ccco1", "enthalpy_above_the_lowest_of_these_ev": 0.663}
{"isomer": "CS(=O)(=O)COc1cccc(C=O)c1", "enthalpy_above_the_lowest_of_these_ev": 1.162}
{"isomer": "CS(=O)(=O)c1cccc(OCC=O)c1", "enthalpy_above_the_lowest_of_these_ev": 1.285}
{"isomer": "CS(=O)(=O)[C@H](C=O)/C=C/c1ccco1", "enthalpy_above_the_lowest_of_these_ev": 1.878}
{"isomer": "CS(=O)(=O)c1cc(C=O)oc1C1CC1", "enthalpy_above_the_lowest_of_these_ev": 2.113}

### C9H17NO (±0.02 eV)

{"isomer": "CC[C@H]1CCC[C@@H](C(N)=O)C1", "enthalpy_above_the_lowest_of_these_ev": 0.000}
{"isomer": "CC(=O)N[C@H]1CCC[C@@H](C)C1", "enthalpy_above_the_lowest_of_these_ev": 0.044}
{"isomer": "CC(C)[C@H]1CCC[C@@H]1C(N)=O", "enthalpy_above_the_lowest_of_these_ev": 0.147}
{"isomer": "CC(=O)[C@H]1CCC[C@@H](CN)C1", "enthalpy_above_the_lowest_of_these_ev": 0.772}
{"isomer": "CN(C)[C@H]1CCC[C@H](C=O)C1", "enthalpy_above_the_lowest_of_these_ev": 1.565}

### C8H11FO (±0.009 eV)

{"isomer": "OC[C@@H]1C=C[C@H](CF)C=C1", "enthalpy_above_the_lowest_of_these_ev": 0.000}
{"isomer": "OC[C@@H]1C=C[C@@H](CF)C=C1", "enthalpy_above_the_lowest_of_these_ev": 0.010}